Reaction enthalpies from bond strengths, calculated (gas phase, 298.15 K, bond dissociation enthalpies in kcal/mol, from a machine-learned potential, ±0.6 kcal/mol):

NC(=O)c1ccc(C(=O)O)cc1 + hydrogen bromide, Br → O=C(O)Br + carbamoylbenzene, NC(=O)c1ccccc1
Broken: C-C in NC(=O)c1ccc(C(=O)O)cc1 106.5, Br-H in hydrogen bromide, Br 87.2
Formed: C-Br in O=C(O)Br 68.8, C-H in carbamoylbenzene, NC(=O)c1ccccc1 112.9
ΔH = 193.7 - 181.7 = 12.0 kcal/mol

CN(C)c1ccncc1C(C)(C)C + hydrogen chloride, Cl → chloromethane, CCl + CC(C)c1cnccc1N(C)C
Broken: C-C in CN(C)c1ccncc1C(C)(C)C 73.7, Cl-H in hydrogen chloride, Cl 103.0
Formed: C-Cl in chloromethane, CCl 83.6, C-H in CC(C)c1cnccc1N(C)C 87.9
ΔH = 176.7 - 171.5 = 5.2 kcal/mol